Calculated acidities (isolated molecules, 298.15 K, from a machine-learned potential, ±0.5 kcal/mol)

CN(C)C=NCO

| ion formed | atom | deprotonation enthalpy (kcal/mol) |
| --- | --- | --- |
| CN(C)C=NC[O-] | O | 369.4 |

CCOC=CC(N)=O

| ion formed | atom | deprotonation enthalpy (kcal/mol) |
| --- | --- | --- |
| CCOC=CC([NH-])=O | N | 359.8 |

FN1CCC(S)CC1

| ion formed | atom | deprotonation enthalpy (kcal/mol) |
| --- | --- | --- |
| FN1CCC([S-])CC1 | S | 346.1 |